Tautomers, computed (isolated molecules, 298.15 K, ±0.7 kcal/mol)

tautomer A	tautomer B	ΔH (A to B) (kcal/mol)	ΔG (A to B) (kcal/mol)
NCC=C(O)C(O)C=Cc1ccccc1	NCCC(=O)C(=O)CCc1ccccc1	-17.0	-17.5
NCC=C(O)C(O)=CCc1ccccc1	NCCC(=O)C(=O)CCc1ccccc1	-13.0	-13.6
NCC=C(O)C(=O)CCc1ccccc1	NCCC(=O)C(=O)CCc1ccccc1	-3.6	-3.1
NCCC(=O)C(O)C=Cc1ccccc1	NCCC(=O)C(=O)CCc1ccccc1	-8.2	-8.3
NCC=C(O)C(O)=CF	NCCC(=O)C(=O)CF	-9.4	-10.3
NCCC(=O)C(O)=CF	NCCC(=O)C(=O)CF	-3.0	-3.6
NCC=C(O)C(=O)CF	NCCC(=O)C(=O)CF	-2.3	-2.9
NCCC(=O)C(O)=Cc1ccc(C(F)(F)F)cc1	NCCC(=O)C(=O)Cc1ccc(C(F)(F)F)cc1	1.5	0.9
NCC=C(O)C(O)=Cc1ccc(C(F)(F)F)cc1	NCCC(=O)C(=O)Cc1ccc(C(F)(F)F)cc1	-8.2	-9.1
NCC=C(O)C(=O)Cc1ccc(C(F)(F)F)cc1	NCCC(=O)C(=O)Cc1ccc(C(F)(F)F)cc1	-3.3	-3.8